Computed acidities (gas phase, 298.15 K, machine-learned potential, ±3 kJ/mol)

CS(=O)CB(O)O

ion formed	atom	deprotonation enthalpy (kJ/mol)
CS(=O)CB([O-])O	O	1454.3
CS(=O)[CH-]B(O)O	C	1498.3
[CH2-]S(=O)CB(O)O	C	1528.3

CS(=O)(=O)c1c(Br)cccc1-c1ccccc1

ion formed	atom	deprotonation enthalpy (kJ/mol)
[CH2-]S(=O)(=O)c1c(Br)cccc1-c1ccccc1	C	1497.2

O=C(Nc1nnc(OCNO)[nH]1)NC1CCC2CCCC2C1

ion formed	atom	deprotonation enthalpy (kJ/mol)
O=C(Nc1nnc(OCNO)[n-]1)NC1CCC2CCCC2C1	N	1351.3
O=C([N-]c1nnc(OCNO)[nH]1)NC1CCC2CCCC2C1	N	1398.8
O=C([N-]C1CCC2CCCC2C1)Nc1nnc(OCNO)[nH]1	N	1401.4